**Computed enthalpies of homolysis of COC1CCN(CN)C(=O)C1 (gas phase, 298.15 K, machine-learned potential, ±0.5 kcal/mol)**

{"bond": "C-O", "radicals_formed": "[CH3] + NCN1CCC([O])CC1=O", "enthalpy_of_homolysis_kcal_per_mol": 84.8}
{"bond": "C-O", "radicals_formed": "C[O] + NCN1CC[CH]CC1=O", "enthalpy_of_homolysis_kcal_per_mol": 86.2}
{"bond": "C-N", "radicals_formed": "COC1CC[N]C(=O)C1 + [CH2]N", "enthalpy_of_homolysis_kcal_per_mol": 88.6}
{"bond": "C-N", "radicals_formed": "[CH2]N1CCC(OC)CC1=O + [NH2]", "enthalpy_of_homolysis_kcal_per_mol": 82.1}
{"bond": "C-H", "radicals_formed": "[CH2]OC1CCN(CN)C(=O)C1 + [H]", "enthalpy_of_homolysis_kcal_per_mol": 95.6}
{"bond": "C-H", "radicals_formed": "CO[C]1CCN(CN)C(=O)C1 + [H]", "enthalpy_of_homolysis_kcal_per_mol": 95.0}
{"bond": "C-H", "radicals_formed": "COC1[CH]CN(CN)C(=O)C1 + [H]", "enthalpy_of_homolysis_kcal_per_mol": 100.7}
{"bond": "C-H", "radicals_formed": "COC1C[CH]N(CN)C(=O)C1 + [H]", "enthalpy_of_homolysis_kcal_per_mol": 90.6}
{"bond": "C-H", "radicals_formed": "COC1CCN([CH]N)C(=O)C1 + [H]", "enthalpy_of_homolysis_kcal_per_mol": 93.5}
{"bond": "N-H", "radicals_formed": "COC1CCN(C[NH])C(=O)C1 + [H]", "enthalpy_of_homolysis_kcal_per_mol": 101.1}
{"bond": "C-H", "radicals_formed": "COC1[CH]C(=O)N(CN)CC1 + [H]", "enthalpy_of_homolysis_kcal_per_mol": 94.9}